Isomers (calculated, isolated molecules, 298.15 K)

C7H6F6O2 (±1 kJ/mol):

isomer	enthalpy above the lowest of these (kJ/mol)
FC(F)(F)O/C=C(/OC(F)(F)F)C1CC1	2
FC(F)(F)O/C=C(\OC(F)(F)F)C1CC1	0

C9H12ClNS (±0.9 kJ/mol):

isomer	enthalpy above the lowest of these (kJ/mol)
N#C[C@@]1(Cl)CC[C@@H]2CCC[C@H]2S1	1
N#C[C@@]1(Cl)CC[C@H]2CCC[C@H]2S1	2
N#C[C@@]1(Cl)CC[C@@H]2CCC[C@@H]2S1	13
N#C[C@@]1(Cl)CC[C@H]2CCC[C@@H]2S1	0

C15H27NOS (±1.2 kJ/mol):

isomer	enthalpy above the lowest of these (kJ/mol)
CN1SCC[C@@H]1O[C@@H]1CC[C@H]2CCCCC[C@H]2C1	16
CN1SCC[C@@H]1O[C@@H]1CC[C@@H]2CCCCC[C@H]2C1	12
CN1SCC[C@@H]1O[C@@H]1CC[C@H]2CCCCC[C@@H]2C1	0
CN1SCC[C@@H]1O[C@@H]1CC[C@@H]2CCCCC[C@@H]2C1	3

C8H16N2O2 (±0.9 kJ/mol):

isomer	enthalpy above the lowest of these (kJ/mol)
CC(=O)N[C@@H]1CCC[C@@H](CO)N1	0
CC(=O)N[C@@H]1CCC[C@H](CO)N1	5

C4H9NS2 (±0.7 kJ/mol):

isomer	enthalpy above the lowest of these (kJ/mol)
CS[C@@H]1C[N@@]1SC	0
CS[C@@H]1C[N@]1SC	0

C9H8F3N7O2 (±4 kJ/mol):

isomer	enthalpy above the lowest of these (kJ/mol)
Nc1c(O)nnc(NCc2cnncn2)c1OC(F)(F)F	0
FC(F)(F)[C@@H]1N[C@H](Oc2nnnc3nncnc23)CCO1	183